**Calculated heats of reaction (isolated molecules, 298.15 K, ±0.6 kcal/mol)**

reaction: type, reaction enthalpy (kcal/mol)
- NCCCC(N)=O + ClCl ⇌ NCC(Cl)CC(N)=O + Cl: chlorination of a saturated carbon, -31.4
- NCCCC(N)=O + C ⇌ CC(N)=O + CCCN: exchange of groups with methane, 4.8
- COc1c[nH]c(S)n1 + ClCl ⇌ COc1nc(S)[nH]c1Cl + Cl: chlorination of the aromatic ring, -25.0
- COc1c[nH]c(S)n1 + O[N+](=O)[O-] ⇌ COc1nc(S)[nH]c1[N+](=O)[O-] + O: nitration of the aromatic ring with nitric acid, -29.0
- NCN1CCC(Br)CC1=O + N ⇌ NCN1CCC(N)CC1=O + Br: exchange of bromine for amino, 4.5
- NCN1CCC(Br)CC1=O ⇌ NCN1CCC=CC1=O + Br: loss of hydrogen bromide, 15.5